Reaction energies (calculated, gas phase, 298.15 K, machine-learned potential, ±0.6 kcal/mol)

reaction	reaction enthalpy (kcal/mol)	ΔG (kcal/mol)
Cc1c(Cl)ncn1CCO + hydrogen chloride (Cl) -> Cc1cncn1CCO + chlorine (ClCl)	28.9	28.6
OCCn1cncc1CCl + hydrogen chloride (Cl) -> Cc1cncn1CCO + chlorine (ClCl)	27.2	26.6
ethanol (CCO) + Cc1cncn1C -> Cc1cncn1CCO + methane (C)	-5.1	-2.4
Cc1cnc(Cl)n1CCO + hydrogen chloride (Cl) -> Cc1cncn1CCO + chlorine (ClCl)	28.5	27.7
Cc1cncn1CC(O)Cl + hydrogen chloride (Cl) -> Cc1cncn1CCO + chlorine (ClCl)	32.6	31.5
Cc1cncn1CC=O + hydrogen ([H][H]) -> Cc1cncn1CCO	-20.5	-11.2
CCn1cncc1C + methanol (CO) -> Cc1cncn1CCO + methane (C)	-6.3	-4.1
Cc1c([N+](=O)[O-])ncn1CCO + water (O) -> Cc1cncn1CCO + nitric acid (O[N+](=O)[O-])	29.2	28.1
hydrogen cyanide (C#N) + CCN(C)C -> CN(C)CC#N + methane (C)	-9.1	-8.8
CN(CCl)CC#N + hydrogen chloride (Cl) -> CN(C)CC#N + chlorine (ClCl)	31.8	31.4
acetonitrile (CC#N) + trimethylamine (CN(C)C) -> CN(C)CC#N + methane (C)	-1.9	-1.5
CN(C)CC(N)=O -> CN(C)CC#N + water (O)	19.5	8.2
CN(C)C(Cl)C#N + hydrogen chloride (Cl) -> CN(C)CC#N + chlorine (ClCl)	28.6	28.1
NC(=O)CSSC(F)Cl + hydrogen chloride (Cl) -> NC(=O)CSSCF + chlorine (ClCl)	28.0	27.2
FCS + NC(=O)CS -> NC(=O)CSSCF + hydrogen ([H][H])	5.3	9.2
ammonia (N) + O=C(O)CSSCF -> NC(=O)CSSCF + water (O)	-3.1	-3.3
CCSSCF + formamide (NC=O) -> NC(=O)CSSCF + methane (C)	-7.0	-4.5
NC(=O)C(Cl)SSCF + hydrogen chloride (Cl) -> NC(=O)CSSCF + chlorine (ClCl)	25.4	24.4
acetamide (CC(N)=O) + CSSCF -> NC(=O)CSSCF + methane (C)	-2.4	1.3